Conformers (calculated, gas phase, atoms numbered as in the SMILES, hydrogens last, from a machine-learned potential, ±0.004 eV)

C=CCC(=O)c1ccc(C)cc1:

{"conformer": "1", "shape": "C1-C2-C3-C4 130°; C2-C3-C4-O5 4°; C3-C4-C6-C7 -3°", "energy_above_the_lowest_ev": 0.000}
{"conformer": "2", "shape": "C1-C2-C3-C4 125°; C2-C3-C4-O5 94°; C3-C4-C6-C7 4°", "energy_above_the_lowest_ev": 0.010}
{"conformer": "3", "shape": "C1-C2-C3-C4 125°; C2-C3-C4-O5 92°; C3-C4-C6-C7 4°", "energy_above_the_lowest_ev": 0.011}
{"conformer": "4", "shape": "C1-C2-C3-C4 -113°; C2-C3-C4-O5 105°; C3-C4-C6-C7 173°", "energy_above_the_lowest_ev": 0.019}
{"conformer": "5", "shape": "C1-C2-C3-C4 112°; C2-C3-C4-O5 -108°; C3-C4-C6-C7 -171°", "energy_above_the_lowest_ev": 0.020}

C=CCC(=O)c1ccc(N)cc1:

{"conformer": "1", "shape": "C1-C2-C3-C4 128°; C2-C3-C4-O5 5°; C3-C4-C6-C7 179°; C8-C9-N10-H20 24°", "energy_above_the_lowest_ev": 0.000}
{"conformer": "2", "shape": "C1-C2-C3-C4 125°; C2-C3-C4-O5 94°; C3-C4-C6-C7 -178°; C8-C9-N10-H20 -24°", "energy_above_the_lowest_ev": 0.005}
{"conformer": "3", "shape": "C1-C2-C3-C4 126°; C2-C3-C4-O5 95°; C3-C4-C6-C7 2°; C8-C9-N10-H20 -25°", "energy_above_the_lowest_ev": 0.006}
{"conformer": "4", "shape": "C1-C2-C3-C4 -114°; C2-C3-C4-O5 105°; C3-C4-C6-C7 -5°; C8-C9-N10-H20 159°", "energy_above_the_lowest_ev": 0.018}
{"conformer": "5", "shape": "C1-C2-C3-C4 5°; C2-C3-C4-O5 -100°; C3-C4-C6-C7 176°; C8-C9-N10-H20 24°", "energy_above_the_lowest_ev": 0.027}